## Computed geometry (isolated molecules, Å, at the energy minimum)

### S=C(Br)CCc1ccccc1, C9H9BrS

Rotational constants (GHz): 1.246, 0.407, 0.392

20
C9H9BrS
C 0.0519 -1.7815 1.6136
H -0.2333 3.1023 -1.1817
H -1.4503 1.7504 0.4719
C 1.2771 2.2005 -0.0002
H 0.5094 1.6452 -1.8744
H 0.6302 -3.7082 0.8651
C 0.1301 2.0976 -0.9593
C -1.0304 1.2527 -0.4013
C 0.0787 -2.3655 -0.7184
Br 0.8190 3.2430 1.5529
C -0.6024 -0.1434 -0.0435
S 2.7171 1.5208 -0.1505
C 0.2882 -2.7150 0.6122
H 0.2107 -2.0443 2.6499
C -0.3630 -1.0887 -1.0413
H -0.5686 0.2235 2.0675
C -0.3901 -0.5036 1.2857
H 0.2573 -3.0875 -1.5027
H -0.5251 -0.8222 -2.0784
H -1.8064 1.2240 -1.1672

### C=C[C@@H](C[C@H](C=C)OC(C)=O)NC(C)=O, C11H17NO3

Rotational constants (GHz): 0.629, 0.544, 0.370

32
C11H17NO3
H 3.1873 3.2887 1.5020
H -4.5889 1.8823 0.1768
H -3.6243 -0.2667 -0.3648
C 1.9145 -0.7138 -1.0066
H 2.3092 -0.5202 -3.0986
C 0.8695 1.0668 0.1746
H -1.3089 -0.7789 1.6478
H -0.7152 -4.0717 0.8815
C 1.7520 2.2604 0.3509
H 1.6934 3.0199 -0.4210
H -2.9148 2.6214 0.3924
H 2.6444 1.6450 2.1523
O 2.3038 -1.1957 0.0272
O -0.6616 -2.2921 -1.0316
H -0.8660 1.8653 1.0972
C -3.5165 1.7537 0.1624
C -0.3739 -3.0914 1.2009
C -2.9773 0.5735 -0.1381
O 1.1951 0.4291 -1.0784
C 2.1153 -1.2999 -2.3675
C 2.5697 2.4095 1.3903
H -0.7685 -2.8673 2.1900
H 1.1922 -1.8130 -2.6350
C -0.6025 1.4392 0.1255
H -0.7591 2.2189 -0.6224
H 0.7147 -3.1014 1.2457
C -0.7706 -2.0742 0.1645
H 1.0585 0.3531 0.9734
C -1.5088 0.2557 -0.2015
H 2.9301 -2.0148 -2.3360
N -1.2175 -0.8847 0.6529
H -1.2754 -0.0964 -1.2071